Geometry and vibrations of N#CCP, C2H4NP (calculated, gas phase, Å, at the energy minimum)

8
C2H4NP
N 1.3415 -1.8624 0.5403
C 0.4393 -1.1737 0.3170
C -0.6676 -0.2766 0.0264
P -0.1503 1.4708 -0.3779
H -1.2372 -0.6637 -0.8170
H -1.3404 -0.2387 0.8818
H 0.7371 1.6221 0.7082
H 0.8777 1.1220 -1.2786

Harmonic vibrations (cm^-1): 170, 182, 364, 478, 664, 664, 875, 965, 986, 1120, 1217, 1253, 1457, 2291, 2425, 2433, 3075, 3125
Zero-point energy: 142 kJ/mol
Entropy at 298.15 K (vibrations below 60 cm^-1 counted as 60): 299.6 J/(mol K)
Rotational constants (GHz): 20.590, 3.036, 2.752